Deprotonation enthalpies, calculated (isolated molecules, 298.15 K, machine-learned potential, ±2 kJ/mol):

COC(=O)C(O)C(=O)Cc1ccc(Cl)cc1:

ion formed,atom,deprotonation enthalpy (kJ/mol)
COC(=O)C(O)C(=O)[CH-]c1ccc(Cl)cc1,C,1391
COC(=O)[C-](O)C(=O)Cc1ccc(Cl)cc1,C,1397
COC(=O)C([O-])C(=O)Cc1ccc(Cl)cc1,O,1483

COC(=O)C(O)C(C)=O:

ion formed,atom,deprotonation enthalpy (kJ/mol)
COC(=O)[C-](O)C(C)=O,C,1426
[CH2-]C(=O)C(O)C(=O)OC,C,1468
COC(=O)C([O-])C(C)=O,O,1502

COC(=O)CC(=O)C(O)CC#N:

ion formed,atom,deprotonation enthalpy (kJ/mol)
COC(=O)[CH-]C(=O)C(O)CC#N,C,1368
COC(=O)CC(=O)C([O-])CC#N,O,1451
COC(=O)CC(=O)[C-](O)CC#N,C,1452
COC(=O)CC(=O)C(O)[CH-]C#N,C,1488

COC(O)C(=O)CB(O)O:

ion formed,atom,deprotonation enthalpy (kJ/mol)
COC(O)C(=O)[CH-]B(O)O,C,1432
COC(O)C(=O)CB([O-])O,O,1456
CO[C-](O)C(=O)CB(O)O,C,1529

COC(O)C(=O)CO:

ion formed,atom,deprotonation enthalpy (kJ/mol)
COC(O)C(=O)[CH-]O,C,1453
COC([O-])C(=O)CO,O,1470
CO[C-](O)C(=O)CO,C,1497
COC(O)C(=O)C[O-],O,1515

COC(O)C(C)=O:

ion formed,atom,deprotonation enthalpy (kJ/mol)
[CH2-]C(=O)C(O)OC,C,1481
COC([O-])C(C)=O,O,1498
CO[C-](O)C(C)=O,C,1538

COCC(=O)C(O)OC(F)(F)F:

ion formed,atom,deprotonation enthalpy (kJ/mol)
CO[CH-]C(=O)C(O)OC(F)(F)F,C,1428
COCC(=O)[C-](O)OC(F)(F)F,C,1475

COCC(O)C(=O)CF:

ion formed,atom,deprotonation enthalpy (kJ/mol)
COC[C-](O)C(=O)CF,C,1465
COCC(O)C(=O)[CH-]F,C,1480
COCC([O-])C(=O)CF,O,1506

COCCC(=O)C(O)CF:

ion formed,atom,deprotonation enthalpy (kJ/mol)
COC[CH-]C(=O)C(O)CF,C,1453
COCCC(=O)[C-](O)CF,C,1475
COCCC(=O)C([O-])CF,O,1508

COc1ccc(C(O)C(=O)C[N+](=O)[O-])cc1:

ion formed,atom,deprotonation enthalpy (kJ/mol)
COc1ccc(C(O)C(=O)[CH-][N+](=O)[O-])cc1,C,1350
COc1ccc([C-](O)C(=O)C[N+](=O)[O-])cc1,C,1409
COc1ccc(C([O-])C(=O)C[N+](=O)[O-])cc1,O,1447

COc1ccc(C(O)C(=O)C[Si](C)(C)C)cc1:

ion formed,atom,deprotonation enthalpy (kJ/mol)
COc1ccc(C(O)C(=O)[CH-][Si](C)(C)C)cc1,C,1454
COc1ccc([C-](O)C(=O)C[Si](C)(C)C)cc1,C,1469
COc1ccc(C([O-])C(=O)C[Si](C)(C)C)cc1,O,1505

COc1ccc(C(O)C(C)=O)cc1:

ion formed,atom,deprotonation enthalpy (kJ/mol)
COc1ccc([C-](O)C(C)=O)cc1,C,1473
[CH2-]C(=O)C(O)c1ccc(OC)cc1,C,1487
COc1ccc(C([O-])C(C)=O)cc1,O,1509